# Conformers (computed, gas phase, atoms numbered as in the SMILES, hydrogens last, from a machine-learned potential, ±0.4 kJ/mol)

## CC[C@H]1CC[C@@H](N)CS1

conformer,shape,ΔE (kJ/mol)
1,C1-C2-C3-C4 174°; C5-C6-N7-H21 77°; C2 on C3 equatorial; N7 on C6 axial,0.00
2,C1-C2-C3-C4 170°; C5-C6-N7-H21 180°; C2 on C3 axial; N7 on C6 equatorial,3.48
3,C1-C2-C3-C4 -60°; C5-C6-N7-H21 -48°; C2 on C3 equatorial; N7 on C6 axial,3.77
4,C1-C2-C3-C4 58°; C5-C6-N7-H21 57°; C2 on C3 axial; N7 on C6 equatorial,7.24
5,C1-C2-C3-C4 174°; C5-C6-N7-H21 176°; C2 on C3 equatorial; N7 on C6 axial,10.23

## CC[C@H]1CC[C@H](/N=C/c2ncno2)[C@H]2[C@H]([N+](=O)[O-])C[C@]12Cl

conformer,shape,ΔE (kJ/mol)
1,C1-C2-C3-C4 -179°; C5-C6-N7-C8 126°; N7-C8-C9-N10 -180°; C14-C15-N16-O17 -59°; C2 on C3 equatorial; N7 on C6 equatorial; C15 on C14 equatorial; C19 on C20 equatorial; Cl21 on C20 axial,0.00
2,C1-C2-C3-C4 -179°; C5-C6-N7-C8 128°; N7-C8-C9-N10 3°; C14-C15-N16-O17 -60°; C2 on C3 equatorial; N7 on C6 equatorial; C15 on C14 equatorial; C19 on C20 equatorial; Cl21 on C20 axial,6.13
3,C1-C2-C3-C4 180°; C5-C6-N7-C8 -109°; N7-C8-C9-N10 -178°; C14-C15-N16-O17 134°; C2 on C3 equatorial; N7 on C6 equatorial; C15 on C14 equatorial; C19 on C20 equatorial; Cl21 on C20 axial,7.18
4,C1-C2-C3-C4 68°; C5-C6-N7-C8 -110°; N7-C8-C9-N10 -178°; C14-C15-N16-O17 134°; C2 on C3 equatorial; N7 on C6 equatorial; C15 on C14 equatorial; C19 on C20 equatorial; Cl21 on C20 axial,10.44